Relaxed molecules, calculated positions (Å). Atoms in no particular order

{"atoms": ["H", "H", "H", "C", "C", "C", "H", "O", "N", "H", "C", "H", "H", "O", "H", "C", "C", "C", "H", "H", "C", "O", "C", "C", "C", "C", "H"],
 "positions": [[2.825, -1.635, -3.725], [-3.741, 3.067, 3.437], [-4.586, 1.528, 3.502], [-2.379, 1.188, 0.088], [3.238, -1.7, -1.63], [-0.504, 0.2, -1.096], [-2.828, 1.372, -0.882], [4.885, -2.578, -2.981], [4.534, -2.358, -1.831], [0.626, -0.519, -3.386], [2.827, -1.408, -0.336], [-0.615, 0.354, 1.021], [3.46, -1.668, 0.496], [-1.61, 0.899, 2.926], [-4.036, 2.056, 1.023], [1.605, -0.785, -0.152], [0.792, -0.455, -1.247], [1.244, -0.768, -2.534], [-3.222, 1.829, 4.609], [1.281, -0.554, 0.852], [-3.607, 1.998, 3.609], [5.183, -2.644, -0.837], [-2.651, 1.432, 2.59], [-3.075, 1.58, 1.177], [-1.086, 0.545, 0.069], [2.467, -1.39, -2.738], [-1.03, 0.415, -2.022]]}

Bonds of each atom but hydrogen, with their lengths:
C4: H7 1.085, C24 1.351, C25 1.444
C5: N9 1.467, C11 1.389, C26 1.385
C6: C17 1.460, C25 1.347, H27 1.086
O8: N9 1.222
N9: C5 1.467, O8 1.222, O22 1.221
C11: C5 1.389, H13 1.077, C16 1.384
O14: C23 1.217
C16: C11 1.384, C17 1.403, H20 1.080
C17: C6 1.460, C16 1.403, C18 1.400
C18: H10 1.082, C17 1.400, C26 1.387
C21: H2 1.091, H3 1.091, H19 1.085, C23 1.508
O22: N9 1.221
C23: O14 1.217, C21 1.508, C24 1.483
C24: C4 1.351, H15 1.083, C23 1.483
C25: C4 1.444, C6 1.347, H12 1.079
C26: H1 1.078, C5 1.385, C18 1.387

Double bonds: C4=C24, C6=C25, O8=N9, O14=C23
Aromatic bonds: C5:C11, C5:C26, C11:C16, C16:C17, C17:C18, C18:C26

SMILES: CC(=O)/C=C\C=C\c1ccc([N+](=O)[O-])cc1

Atoms in the order of the SMILES: C21, C23, O14, C24, C4, C25, C6, C17, C18, C26, C5, N9, O8, O22, C11, C16


{"atoms": ["H", "H", "H", "O", "C", "Cl", "H", "H", "H", "C", "C", "H", "C", "C", "C", "H", "O", "H"],
 "positions": [[0.872, -0.135, 1.627], [-0.113, 0.669, -2.712], [-0.837, 1.531, -0.302], [1.991, 0.03, -0.688], [-0.738, -1.068, 0.605], [0.494, 2.93, -2.475], [-1.492, -3.023, 1.015], [0.004, -2.6, 1.88], [1.636, 0.927, -2.984], [-0.96, -2.231, 1.532], [0.785, 1.174, -2.361], [-0.702, 0.523, 2.021], [1.054, 0.754, -0.934], [-0.085, 0.164, 1.196], [0.111, 1.238, 0.145], [0.549, 2.135, 0.588], [-1.049, -1.108, -0.567], [-1.52, -1.913, 2.412]]}

Bonds of each atom but hydrogen, with their lengths:
O4: C13 1.209
C5: C10 1.504, C14 1.514, O17 1.213
Cl6: C11 1.784
C10: C5 1.504, H7 1.085, H8 1.089, H18 1.090
C11: H2 1.088, Cl6 1.784, H9 1.083, C13 1.512
C13: O4 1.209, C11 1.512, C15 1.513
C14: H1 1.091, C5 1.514, H12 1.091, C15 1.515
C15: H3 1.088, C13 1.513, C14 1.515, H16 1.092
O17: C5 1.213

Double bonds: O4=C13, C5=O17

SMILES: CC(=O)CCC(=O)CCl

Atoms in the order of the SMILES: C10, C5, O17, C14, C15, C13, O4, C11, Cl6


{"atoms": ["H", "H", "H", "H", "H", "C", "F", "C", "O", "C", "H", "H", "C", "H", "C", "H", "C", "H", "C", "H", "C"],
 "positions": [[2.72, 2.959, -3.408], [0.742, 1.348, -0.853], [-0.701, 0.401, 0.939], [-2.238, -2.638, 2.759], [-0.742, -2.707, 0.926], [-1.892, -1.702, 2.338], [-2.2, -0.522, 4.353], [0.957, 0.342, -1.185], [2.38, 1.017, -3.017], [-1.04, -1.733, 1.301], [2.51, 2.592, -1.678], [1.973, -0.895, -2.574], [0.356, -0.752, -0.456], [0.586, -1.757, -0.797], [-2.441, -0.478, 2.98], [1.096, 2.621, -2.759], [1.755, 0.111, -2.241], [-1.989, 0.435, 2.601], [-0.465, -0.602, 0.603], [-3.523, -0.417, 2.855], [2.157, 2.377, -2.687]]}

Bonds of each atom but hydrogen, with their lengths:
C6: H4 1.083, C10 1.342, C15 1.487
F7: C15 1.395
C8: H2 1.081, C13 1.446, C17 1.344
O9: C17 1.347, C21 1.417
C10: H5 1.085, C6 1.342, C19 1.448
C13: C8 1.446, H14 1.086, C19 1.348
C15: C6 1.487, F7 1.395, H18 1.087, H20 1.091
C17: C8 1.344, O9 1.347, H12 1.082
C19: H3 1.084, C10 1.448, C13 1.348
C21: H1 1.084, O9 1.417, H11 1.090, H16 1.091

Double bonds: C6=C10, C8=C17, C13=C19

SMILES: CO/C=C/C=C/C=C\CF

Atoms in the order of the SMILES: C21, O9, C17, C8, C13, C19, C10, C6, C15, F7


{"atoms": ["C", "C", "H", "H", "H", "H", "H", "H", "Si", "H", "C", "H", "C", "H", "C", "H", "C", "C", "H", "H", "H", "H", "C", "C"],
 "positions": [[0.276, -1.552, -1.283], [-0.756, -1.214, -0.507], [0.177, 0.239, 1.708], [-2.84, -0.393, 1.925], [1.296, 1.625, -2.221], [3.889, 0.205, -1.492], [-0.561, 2.229, -0.819], [0.45, -2.595, -1.519], [2.898, -0.741, -0.936], [3.407, -2.119, -1.101], [-0.845, 0.398, 1.385], [2.699, -0.458, 0.497], [-1.067, 0.198, -0.102], [-2.134, 0.384, -0.28], [0.759, 0.854, -1.682], [-2.339, 2.027, 1.53], [-1.624, 1.457, 2.108], [1.246, -0.554, -1.834], [-1.408, -1.989, -0.119], [1.449, -0.77, -2.889], [-1.641, -0.427, 3.295], [-1.133, 2.009, 2.894], [-1.926, 0.001, 2.346], [-0.272, 1.189, -0.904]]}

Bonds of each atom but hydrogen, with their lengths:
C1: C2 1.335, H8 1.083, C18 1.497
C2: C1 1.335, C13 1.501, H19 1.085
Si9: H6 1.479, H10 1.478, H12 1.474, C18 1.890
C11: H3 1.084, C13 1.517, C17 1.500, C23 1.500
C13: C2 1.501, C11 1.517, H14 1.098, C24 1.502
C15: H5 1.083, C18 1.498, C24 1.334
C17: C11 1.500, H16 1.082, H22 1.079, C23 1.506
C18: C1 1.497, Si9 1.890, C15 1.498, H20 1.096
C23: H4 1.081, C11 1.500, C17 1.506, H21 1.079
C24: H7 1.083, C13 1.502, C15 1.334

Double bonds: C1=C2, C15=C24

SMILES: [SiH3][C@@H]1C=C[C@H](C2CC2)C=C1

Atoms in the order of the SMILES: Si9, C18, C15, C24, C13, C11, C17, C23, C2, C1